Electron affinities of radicals (computed, gas phase, 298.15 K, machine-learned potential, ±0.5 kcal/mol)

radical	anion	electron affinity (kcal/mol)
C=C(C)C(=O)C=CC[O]	C=C(C)C(=O)C=CC[O-]	54.9
C=C[CH]C(=O)C=CCO	C=C[CH-]C(=O)C=CCO	55.5
C=CCC(=O)C=CC[O]	C=CCC(=O)C=CC[O-]	56.6
C=CCC([O])C=CC=O	C=CCC([O-])C=CC=O	63.7
CC#CC([O])C=CC=O	CC#CC([O-])C=CC=O	64.1
[CH2]C(=O)C(=O)C=CCO	[CH2-]C(=O)C(=O)C=CCO	59.1
CC([O])C=CC(=O)C#N	CC([O-])C=CC(=O)C#N	67.3